Reaction thermochemistry, calculated (gas phase, 298.15 K, ±3 kJ/mol):

reaction: reaction enthalpy (kJ/mol), Gibbs energy of reaction (kJ/mol)
OCNC(=S)NCl = O=CNC(=S)NCl + hydrogen ([H][H]): 48, 12
OCNC(=S)NCl + chlorine (ClCl) = OC(Cl)NC(=S)NCl + hydrogen chloride (Cl): -120, -116
OCNC(=S)Nc1cccs1 + chlorine (ClCl) = OCNC(=S)Nc1cc(Cl)cs1 + hydrogen chloride (Cl): -112, -109
OCNC(=S)Nc1cccs1 + chlorine (ClCl) = OC(Cl)NC(=S)Nc1cccs1 + hydrogen chloride (Cl): -123, -120
OCNC(=S)Nc1cccs1 + nitric acid (O[N+](=O)[O-]) = O=[N+]([O-])c1ccc(NC(=S)NCO)s1 + water (O): -103, -94
OCNC(=S)Nc1cccs1 + chlorine (ClCl) = OCNC(=S)Nc1ccc(Cl)s1 + hydrogen chloride (Cl): -103, -101
OCNC(=S)Nc1cccs1 = O=CNC(=S)Nc1cccs1 + hydrogen ([H][H]): 34, 1
OCNC(=S)Nc1cccs1 + nitric acid (O[N+](=O)[O-]) = O=[N+]([O-])c1ccsc1NC(=S)NCO + water (O): -122, -113
ONC(=S)NC1CO1 + water (O) = OCC(O)NC(=S)NO: -125, -77
ONC(=S)NC1CO1 + chlorine (ClCl) = ONC(=S)NC1OC1Cl + hydrogen chloride (Cl): -131, -127
ONC(=S)NC1CO1 + chlorine (ClCl) = ONC(=S)NC1(Cl)CO1 + hydrogen chloride (Cl): -120, -115
S=C(NBr)Nc1ccc(Cl)cc1 + nitric acid (O[N+](=O)[O-]) = O=[N+]([O-])c1cc(NC(=S)NBr)ccc1Cl + water (O): -94, -88
S=C(NBr)Nc1ccc(Cl)cc1 + chlorine (ClCl) = S=C(NBr)Nc1ccc(Cl)cc1Cl + hydrogen chloride (Cl): -121, -118
S=C(NBr)Nc1ccc(Cl)cc1 + chlorine (ClCl) = S=C(NBr)Nc1ccc(Cl)c(Cl)c1 + hydrogen chloride (Cl): -112, -109
S=C(NBr)Nc1ccc(Cl)cc1 + nitric acid (O[N+](=O)[O-]) = O=[N+]([O-])c1cc(Cl)ccc1NC(=S)NBr + water (O): -115, -106
S=C(NC1CC1)NC1CO1 + chlorine (ClCl) = S=C(NC1CO1)NC1CC1Cl + hydrogen chloride (Cl): -114, -111
S=C(NC1CC1)NC1CO1 + hydrogen ([H][H]) = CC(C)NC(=S)NC1CO1: -166, -132
S=C(NC1CC1)NC1CO1 + hydrogen ([H][H]) = CCCNC(=S)NC1CO1: -153, -119
S=C(NC1CC1)NC1CO1 + water (O) = OCC(O)NC(=S)NC1CC1: -115, -68
S=C(NC1CC1)NC1CO1 + chlorine (ClCl) = S=C(NC1CO1)NC1(Cl)CC1 + hydrogen chloride (Cl): -125, -120
S=C(NCCl)Nc1cccs1 + nitric acid (O[N+](=O)[O-]) = O=[N+]([O-])c1ccc(NC(=S)NCCl)s1 + water (O): -106, -98
S=C(NCCl)Nc1cccs1 + chlorine (ClCl) = S=C(NCCl)Nc1sccc1Cl + hydrogen chloride (Cl): -114, -109
S=C(NCCl)Nc1cccs1 + nitric acid (O[N+](=O)[O-]) = O=[N+]([O-])c1csc(NC(=S)NCCl)c1 + water (O): -112, -105
S=C(NCCl)Nc1cccs1 + chlorine (ClCl) = S=C(Nc1cccs1)NC(Cl)Cl + hydrogen chloride (Cl): -108, -105
S=C(NCCl)Nc1cccs1 + chlorine (ClCl) = S=C(NCCl)Nc1cc(Cl)cs1 + hydrogen chloride (Cl): -111, -108
S=C(NCCl)Nc1cccs1 + water (O) = OCNC(=S)Nc1cccs1 + hydrogen chloride (Cl): -2, 2